Vibrations (calculated, isolated molecules, harmonic):

CO[C@H](O)[C@H](C)O, C4H10O3:

Harmonic vibrations (cm^-1): 96, 112, 182, 197, 221, 284, 346, 356, 438, 495, 531, 603, 729, 861, 938, 991, 1029, 1095, 1114, 1138, 1182, 1190, 1229, 1284, 1306, 1355, 1393, 1406, 1442, 1466, 1479, 1499, 1499, 1507, 1524, 3018, 3036, 3044, 3054, 3099, 3133, 3145, 3152, 3760, 3807
Zero-point energy: 4.015 eV
Entropy at 298.15 K (vibrations below 60 cm^-1 counted as 60): 369.4 J/(mol K)
Rotational constants (GHz): 4.762, 1.730, 1.590

CO[C@H](O)[C@@H](O)CBr, C4H9BrO3:

Harmonic vibrations (cm^-1): 66, 74, 118, 175, 186, 200, 278, 317, 365, 424, 469, 513, 601, 699, 727, 853, 946, 992, 1060, 1073, 1117, 1148, 1170, 1189, 1226, 1251, 1291, 1302, 1358, 1394, 1431, 1469, 1481, 1484, 1499, 1524, 3023, 3060, 3071, 3102, 3116, 3155, 3189, 3764, 3802
Zero-point energy: 3.766 eV
Entropy at 298.15 K (vibrations below 60 cm^-1 counted as 60): 411.0 J/(mol K)
Rotational constants (GHz): 2.412, 0.665, 0.591

CO[C@H](O)[C@H](O)CC(C)=O, C6H12O4:

Harmonic vibrations (cm^-1): 69, 78, 99, 112, 156, 184, 200, 248, 282, 332, 353, 377, 483, 511, 541, 584, 668, 679, 731, 817, 858, 890, 991, 999, 1027, 1087, 1111, 1122, 1158, 1187, 1206, 1221, 1257, 1282, 1310, 1377, 1387, 1398, 1406, 1462, 1471, 1474, 1479, 1485, 1487, 1497, 1524, 1757, 3011, 3014, 3044, 3047, 3069, 3100, 3104, 3118, 3150, 3166, 3644, 3724
Zero-point energy: 5.059 eV
Entropy at 298.15 K (vibrations below 60 cm^-1 counted as 60): 434.6 J/(mol K)
Rotational constants (GHz): 1.768, 1.118, 0.837

CO[C@H](O)[C@H](O)CN(C)C, C6H15NO3:

Harmonic vibrations (cm^-1): 60, 72, 114, 153, 185, 191, 206, 252, 270, 294, 325, 373, 412, 440, 446, 455, 526, 586, 766, 833, 884, 894, 962, 997, 1018, 1063, 1072, 1113, 1126, 1133, 1166, 1187, 1193, 1213, 1228, 1273, 1300, 1321, 1356, 1382, 1393, 1408, 1443, 1444, 1464, 1478, 1491, 1498, 1499, 1506, 1512, 1523, 1523, 1532, 2967, 2969, 2996, 3017, 3027, 3072, 3083, 3089, 3096, 3109, 3130, 3150, 3153, 3406, 3777
Zero-point energy: 6.050 eV
Entropy at 298.15 K (vibrations below 60 cm^-1 counted as 60): 439.5 J/(mol K)
Rotational constants (GHz): 1.779, 0.998, 0.796

CO[C@H](O)[C@@H](O)CN(C)C, C6H15NO3:

Harmonic vibrations (cm^-1): 41, 66, 102, 130, 189, 200, 222, 251, 263, 304, 325, 362, 373, 431, 438, 454, 556, 640, 736, 781, 846, 887, 948, 992, 1024, 1066, 1084, 1126, 1131, 1138, 1165, 1187, 1206, 1222, 1241, 1278, 1303, 1329, 1350, 1381, 1398, 1410, 1442, 1452, 1468, 1477, 1487, 1497, 1499, 1503, 1515, 1522, 1524, 1535, 2945, 2965, 2968, 2986, 3004, 3018, 3075, 3084, 3096, 3105, 3129, 3152, 3175, 3387, 3783
Zero-point energy: 6.036 eV
Entropy at 298.15 K (vibrations below 60 cm^-1 counted as 60): 442.5 J/(mol K)
Rotational constants (GHz): 2.496, 0.776, 0.695

CO[C@H](O)[C@H](O)CO, C4H10O4:

Harmonic vibrations (cm^-1): 81, 111, 177, 188, 206, 280, 302, 344, 391, 468, 549, 588, 652, 677, 767, 849, 934, 956, 1054, 1100, 1111, 1128, 1162, 1188, 1219, 1246, 1267, 1307, 1380, 1388, 1401, 1429, 1458, 1471, 1484, 1498, 1509, 1525, 3022, 3027, 3032, 3076, 3109, 3117, 3155, 3735, 3746, 3757
Zero-point energy: 4.192 eV
Entropy at 298.15 K (vibrations below 60 cm^-1 counted as 60): 382.4 J/(mol K)
Rotational constants (GHz): 2.773, 1.705, 1.253